Calculated geometry and vibrations (gas phase, Å, at the energy minimum):

**c1ccc(SC[C@@H]2CCC[C@@H]3CCN[C@@H]3C2)cc1, C16H23NS**

Harmonic vibrations (cm^-1): 12, 20, 30, 46, 83, 122, 159, 183, 220, 245, 274, 289, 306, 330, 372, 381, 393, 408, 419, 446, 497, 513, 548, 591, 624, 624, 704, 710, 732, 753, 758, 842, 852, 856, 857, 869, 894, 911, 924, 931, 970, 978, 988, 1006, 1007, 1016, 1034, 1044, 1063, 1073, 1085, 1092, 1094, 1110, 1121, 1128, 1137, 1170, 1173, 1189, 1195, 1202, 1237, 1237, 1244, 1248, 1279, 1298, 1304, 1305, 1316, 1326, 1342, 1343, 1350, 1366, 1384, 1390, 1395, 1399, 1407, 1418, 1450, 1463, 1473, 1485, 1488, 1492, 1495, 1508, 1513, 1523, 1621, 1632, 2919, 2952, 3001, 3009, 3011, 3018, 3028, 3033, 3039, 3051, 3053, 3061, 3064, 3074, 3092, 3093, 3112, 3179, 3184, 3192, 3199, 3208, 3530
Zero-point energy: 9.884 eV
Entropy at 298.15 K (vibrations below 60 cm^-1 counted as 60): 539.9 J/(mol K)
Rotational constants (GHz): 0.557, 0.236, 0.217

41
c1ccc(SC[C@@H]2CCC[C@@H]3CCN[C@@H]3C2)cc1
C -0.159 3.086 -3.395
C -1.371 2.419 -3.558
C -2.140 2.087 -2.450
C -1.691 2.399 -1.165
S -2.654 1.988 0.263
C -2.669 0.178 0.124
C -1.292 -0.482 0.144
C -1.458 -1.968 -0.174
C -0.163 -2.725 -0.444
C 0.867 -2.704 0.683
C 1.673 -1.413 0.788
C 2.896 -1.584 1.715
C 2.952 -0.289 2.510
N 1.533 -0.012 2.694
C 0.930 -0.180 1.370
C -0.581 -0.259 1.481
C -0.476 3.062 -1.005
C 0.283 3.412 -2.118
H 0.434 3.350 -4.258
H -1.723 2.171 -4.549
H -3.093 1.591 -2.577
H -3.267 -0.154 0.977
H -3.210 -0.095 -0.782
H -0.699 -0.022 -0.656
H -2.105 -2.074 -1.049
H -1.984 -2.442 0.661
H 0.304 -2.326 -1.351
H -0.422 -3.763 -0.667
H 1.581 -3.514 0.509
H 0.391 -2.923 1.643
H 2.015 -1.161 -0.219
H 2.715 -2.413 2.400
H 3.812 -1.791 1.165
H 3.464 0.492 1.928
H 3.458 -0.392 3.468
H 1.362 0.914 3.062
H 1.168 0.679 0.722
H -0.923 0.684 1.914
H -0.853 -1.048 2.186
H -0.129 3.294 -0.007
H 1.222 3.929 -1.985

**c1ccc(SC[C@@H]2CCC[C@H]3CCN[C@@H]3C2)cc1, C16H23NS**

Harmonic vibrations (cm^-1): 14, 24, 26, 58, 68, 102, 132, 163, 193, 204, 246, 278, 301, 311, 328, 338, 407, 411, 424, 472, 497, 528, 539, 620, 624, 693, 705, 711, 741, 756, 759, 797, 803, 812, 858, 859, 903, 917, 933, 938, 955, 973, 989, 1007, 1017, 1028, 1042, 1045, 1053, 1075, 1081, 1092, 1095, 1120, 1122, 1134, 1148, 1165, 1172, 1173, 1186, 1195, 1227, 1249, 1254, 1268, 1276, 1295, 1305, 1310, 1320, 1325, 1338, 1343, 1354, 1357, 1364, 1383, 1393, 1401, 1408, 1418, 1462, 1472, 1473, 1487, 1490, 1498, 1502, 1509, 1513, 1524, 1622, 1632, 2973, 2995, 3002, 3013, 3015, 3024, 3027, 3040, 3041, 3054, 3056, 3062, 3068, 3077, 3089, 3095, 3109, 3179, 3183, 3192, 3199, 3209, 3502
Zero-point energy: 9.877 eV
Entropy at 298.15 K (vibrations below 60 cm^-1 counted as 60): 550.2 J/(mol K)
Rotational constants (GHz): 0.624, 0.212, 0.201

41
c1ccc(SC[C@@H]2CCC[C@H]3CCN[C@@H]3C2)cc1
C 2.446 3.372 2.135
C 2.212 3.579 0.781
C 0.921 3.478 0.271
C -0.146 3.186 1.119
S -1.785 3.066 0.457
C -2.101 1.302 0.753
C -1.139 0.355 0.039
C -1.298 0.446 -1.482
C -0.029 0.199 -2.300
C 0.823 -1.004 -1.878
C 0.039 -2.187 -1.325
C 0.824 -3.503 -1.330
C 0.248 -4.315 -0.146
N -0.647 -3.414 0.605
C -0.308 -2.060 0.165
C -1.386 -1.068 0.548
C 0.089 2.998 2.482
C 1.382 3.079 2.984
H 3.450 3.441 2.529
H 3.034 3.807 0.117
H 0.733 3.617 -0.785
H -3.125 1.145 0.406
H -2.087 1.126 1.828
H -0.122 0.652 0.318
H -2.075 -0.261 -1.785
H -1.668 1.440 -1.742
H -0.325 0.079 -3.344
H 0.595 1.095 -2.262
H 1.543 -0.702 -1.111
H 1.418 -1.325 -2.735
H -0.894 -2.323 -1.885
H 1.881 -3.288 -1.162
H 0.746 -4.028 -2.282
H 1.048 -4.658 0.508
H -0.304 -5.194 -0.474
H -1.604 -3.597 0.326
H 0.619 -1.773 0.679
H -1.469 -1.068 1.637
H -2.351 -1.414 0.157
H -0.742 2.793 3.143
H 1.557 2.927 4.040

**c1ccc(SC[C@@H]2CCCC[C@H]3CC[C@@H]32)cc1, C16H22S**

Harmonic vibrations (cm^-1): 9, 20, 35, 59, 127, 157, 160, 172, 212, 266, 270, 302, 332, 358, 370, 406, 416, 430, 442, 492, 504, 558, 624, 632, 703, 710, 719, 756, 766, 796, 811, 837, 855, 870, 883, 926, 936, 945, 947, 966, 987, 999, 1004, 1016, 1031, 1045, 1055, 1062, 1090, 1094, 1108, 1121, 1121, 1141, 1168, 1170, 1172, 1197, 1218, 1224, 1240, 1254, 1261, 1262, 1275, 1287, 1303, 1306, 1311, 1338, 1346, 1356, 1369, 1378, 1382, 1392, 1399, 1413, 1467, 1474, 1485, 1488, 1490, 1498, 1500, 1510, 1514, 1622, 1633, 3004, 3006, 3014, 3016, 3019, 3023, 3033, 3041, 3054, 3055, 3064, 3065, 3069, 3083, 3103, 3112, 3126, 3179, 3184, 3193, 3199, 3209
Zero-point energy: 9.374 eV
Entropy at 298.15 K (vibrations below 60 cm^-1 counted as 60): 524.6 J/(mol K)
Rotational constants (GHz): 0.777, 0.231, 0.214

39
c1ccc(SC[C@@H]2CCCC[C@H]3CC[C@@H]32)cc1
C -2.316 3.284 3.084
C -0.944 3.340 3.299
C -0.061 3.159 2.239
C -0.546 2.942 0.951
S 0.607 2.791 -0.382
C 0.053 1.235 -1.135
C 0.120 0.015 -0.222
C 1.538 -0.175 0.335
C 1.859 -1.554 0.929
C 2.425 -2.562 -0.077
C 1.414 -3.136 -1.066
C 0.618 -2.075 -1.789
C -0.586 -2.488 -2.665
C -1.337 -1.244 -2.142
C -0.367 -1.248 -0.934
C -1.925 2.900 0.735
C -2.803 3.058 1.799
H -3.002 3.418 3.908
H -0.558 3.514 4.294
H 1.007 3.182 2.405
H 0.714 1.110 -1.997
H -0.956 1.378 -1.518
H -0.554 0.207 0.620
H 1.710 0.594 1.087
H 2.258 0.031 -0.465
H 2.608 -1.417 1.710
H 0.979 -1.972 1.426
H 3.232 -2.072 -0.630
H 2.886 -3.389 0.468
H 0.708 -3.778 -0.528
H 1.932 -3.776 -1.786
H 1.276 -1.408 -2.357
H -0.434 -2.578 -3.739
H -1.032 -3.409 -2.287
H -1.164 -0.393 -2.799
H -2.403 -1.328 -1.942
H -0.779 -1.932 -0.186
H -2.309 2.753 -0.265
H -3.869 3.021 1.623

**c1ccc(SC[C@@H]2CCCN[C@H]2CCCC2CCCC2)cc1, C20H31NS**

Harmonic vibrations (cm^-1): 23, 27, 35, 45, 50, 69, 77, 93, 119, 141, 150, 176, 193, 222, 266, 277, 285, 296, 306, 346, 348, 388, 404, 412, 415, 443, 454, 506, 516, 561, 570, 616, 623, 647, 706, 712, 740, 748, 760, 774, 784, 810, 826, 854, 859, 864, 882, 897, 905, 919, 925, 934, 942, 950, 987, 990, 1004, 1007, 1017, 1019, 1031, 1035, 1045, 1049, 1066, 1089, 1089, 1093, 1103, 1117, 1122, 1137, 1152, 1164, 1174, 1175, 1189, 1194, 1197, 1205, 1216, 1245, 1256, 1264, 1273, 1279, 1295, 1304, 1308, 1315, 1324, 1327, 1333, 1341, 1341, 1344, 1348, 1358, 1366, 1369, 1375, 1381, 1394, 1398, 1413, 1425, 1463, 1472, 1480, 1486, 1487, 1492, 1495, 1496, 1501, 1504, 1511, 1512, 1516, 1519, 1621, 1631, 2889, 2930, 3000, 3000, 3006, 3029, 3030, 3034, 3035, 3036, 3036, 3040, 3044, 3046, 3051, 3058, 3080, 3085, 3088, 3088, 3091, 3093, 3097, 3102, 3103, 3177, 3183, 3191, 3197, 3206, 3512
Zero-point energy: 12.998 eV
Entropy at 298.15 K (vibrations below 60 cm^-1 counted as 60): 636.2 J/(mol K)
Rotational constants (GHz): 0.296, 0.218, 0.157

53
c1ccc(SC[C@@H]2CCCN[C@H]2CCCC2CCCC2)cc1
C 2.576 0.525 -2.639
C 1.320 0.529 -3.237
C 0.480 -0.571 -3.102
C 0.891 -1.680 -2.361
S -0.175 -3.086 -2.189
C -1.259 -2.476 -0.862
C -0.563 -2.244 0.473
C 0.032 -3.534 1.034
C 0.688 -3.296 2.387
C -0.304 -2.653 3.338
N -0.800 -1.417 2.747
C -1.529 -1.636 1.498
C -2.162 -0.314 1.068
C -1.174 0.759 0.622
C -1.845 2.126 0.541
C -0.942 3.283 0.110
C 0.348 3.420 0.959
C 1.499 3.080 0.009
C 1.004 3.633 -1.325
C -0.454 3.175 -1.353
C 2.153 -1.681 -1.767
C 2.993 -0.581 -1.907
H 3.230 1.380 -2.746
H 0.995 1.385 -3.812
H -0.493 -0.581 -3.574
H -1.737 -1.567 -1.226
H -2.032 -3.242 -0.765
H 0.248 -1.523 0.328
H 0.744 -3.953 0.323
H -0.773 -4.270 1.146
H 1.545 -2.630 2.269
H 1.051 -4.236 2.805
H 0.170 -2.414 4.290
H -1.118 -3.369 3.538
H -1.412 -0.948 3.403
H -2.344 -2.369 1.649
H -2.897 -0.494 0.280
H -2.735 0.065 1.922
H -0.749 0.488 -0.348
H -0.344 0.786 1.330
H -2.697 2.067 -0.144
H -2.262 2.359 1.526
H -1.528 4.198 0.214
H 0.457 4.451 1.299
H 0.330 2.790 1.847
H 2.453 3.499 0.328
H 1.617 1.996 -0.072
H 1.056 4.725 -1.311
H 1.579 3.284 -2.182
H -1.074 3.758 -2.034
H -0.494 2.136 -1.686
H 2.468 -2.545 -1.198
H 3.969 -0.588 -1.442

**c1ccc(SC[C@@H]2CCOC2)cc1, C11H14OS**

Harmonic vibrations (cm^-1): 20, 27, 51, 57, 135, 165, 252, 290, 294, 359, 408, 412, 423, 503, 624, 635, 645, 705, 711, 747, 759, 818, 858, 863, 906, 933, 953, 974, 990, 1007, 1017, 1024, 1045, 1050, 1082, 1093, 1121, 1124, 1143, 1173, 1189, 1196, 1243, 1254, 1265, 1283, 1305, 1322, 1332, 1344, 1356, 1381, 1406, 1464, 1474, 1498, 1509, 1514, 1526, 1622, 1632, 2986, 2990, 3039, 3062, 3075, 3098, 3113, 3126, 3130, 3180, 3185, 3194, 3200, 3210
Zero-point energy: 6.205 eV
Entropy at 298.15 K (vibrations below 60 cm^-1 counted as 60): 462.1 J/(mol K)
Rotational constants (GHz): 1.320, 0.390, 0.370

27
c1ccc(SC[C@@H]2CCOC2)cc1
C 3.036 2.313 -0.747
C 2.028 2.915 0.002
C 1.267 2.157 0.883
C 1.493 0.785 1.003
S 0.525 -0.196 2.117
C -1.095 -0.067 1.304
C -1.122 -0.657 -0.095
C -2.538 -0.645 -0.716
C -2.865 -2.129 -0.862
O -1.611 -2.757 -1.065
C -0.746 -2.148 -0.122
C 2.502 0.185 0.251
C 3.276 0.951 -0.615
H 3.632 2.905 -1.426
H 1.844 3.976 -0.089
H 0.501 2.625 1.486
H -1.402 0.979 1.294
H -1.777 -0.610 1.963
H -0.436 -0.092 -0.724
H -2.524 -0.163 -1.692
H -3.260 -0.121 -0.089
H -3.330 -2.515 0.053
H -3.504 -2.364 -1.709
H 0.278 -2.338 -0.429
H -0.901 -2.590 0.871
H 2.671 -0.879 0.346
H 4.057 0.480 -1.195

**c1ccc(SCc2cccs2)cc1, C11H10S2**

Harmonic vibrations (cm^-1): 18, 31, 43, 94, 114, 228, 287, 305, 325, 411, 417, 494, 499, 566, 608, 623, 664, 703, 708, 710, 725, 758, 763, 842, 858, 870, 900, 914, 938, 990, 1008, 1017, 1044, 1059, 1092, 1095, 1121, 1134, 1173, 1194, 1218, 1259, 1283, 1306, 1342, 1394, 1464, 1473, 1481, 1512, 1577, 1621, 1631, 3060, 3118, 3180, 3186, 3195, 3201, 3205, 3209, 3224, 3255
Zero-point energy: 4.819 eV
Entropy at 298.15 K (vibrations below 60 cm^-1 counted as 60): 452.8 J/(mol K)
Rotational constants (GHz): 1.020, 0.507, 0.406

23
c1ccc(SCc2cccs2)cc1
C -1.552 2.211 -1.221
C -1.638 1.764 0.093
C -0.490 1.373 0.774
C 0.750 1.434 0.140
S 2.206 0.905 0.998
C 2.274 -0.824 0.397
C 1.027 -1.590 0.657
C 0.056 -1.913 -0.250
C -1.052 -2.586 0.335
C -0.902 -2.754 1.681
S 0.578 -2.095 2.240
C 0.836 1.889 -1.176
C -0.315 2.273 -1.855
H -2.445 2.513 -1.749
H -2.598 1.712 0.586
H -0.547 1.010 1.790
H 2.475 -0.815 -0.673
H 3.136 -1.253 0.905
H 0.133 -1.663 -1.298
H -1.916 -2.925 -0.214
H -1.574 -3.233 2.372
H 1.803 1.941 -1.657
H -0.244 2.625 -2.875